## Enthalpies of isomers, computed (isolated molecules, 298.15 K)

### C13H8F3NO (±3 kJ/mol)

isomer: enthalpy above the lowest of these (kJ/mol)
- C#CCc1cc(-c2ccc(C(F)(F)F)cc2)no1: 139
- CC#Cc1cc(-c2ccc(C(F)(F)F)cc2)on1: 123
- C=C/C=C(/C(=O)C(F)(F)F)c1ccc(C#N)cc1: 0

### C8H4BrFO (±2 kJ/mol)

- Fc1ccc2cc(Br)oc2c1: 5
- Fc1cc2ccc(Br)cc2o1: 0

### C13H16ClN (±1 kJ/mol)

- C=C[C@@H](N)C[C@H](C=C)c1ccc(Cl)cc1: 2
- C=C[C@@H](N)C[C@@H](C=C)c1ccc(Cl)cc1: 0

### C9H12Si (±1.9 kJ/mol)

- C#CC/C=C/C=C/C=C/[SiH3]: 276
- CC#C[C@H]1C=C[C@H]([SiH3])C=C1: 216
- [SiH3]c1ccc(C2CC2)cc1: 52
- C=C[C@@H]([SiH3])c1ccccc1: 33
- [SiH3]/C=C/Cc1ccccc1: 24
- [SiH3]C/C=C/c1ccccc1: 13
- Cc1cccc(/C=C/[SiH3])c1: 5
- C=C[SiH2]Cc1ccccc1: 0

### C7H9F4N (±0.9 kJ/mol)

- C=C[C@@H](N/C=C\C(F)F)C(F)F: 6
- C=C[C@@H](N/C=C/C(F)F)C(F)F: 0

### C15H13F3O4 (±1.3 kJ/mol)

- C#C[C@@H]1c2ccc(C(=O)O)c(OC(F)(F)F)c2C[C@@H]1COC: 6
- C#C[C@@H]1c2ccc(C(=O)O)c(OC(F)(F)F)c2C[C@H]1COC: 0

### C4H5NO2S (±1.5 kJ/mol)

- OCc1cc(S)on1: 151
- OCc1cc(S)no1: 151
- CSc1cc(O)no1: 133
- CSc1cc(O)on1: 129
- COc1coc(S)n1: 89
- OCc1coc(S)n1: 51
- OCc1nc(S)co1: 49
- COc1csc(O)n1: 30
- CSc1coc(O)n1: 28
- COc1nc(O)cs1: 24
- OCc1nc(O)cs1: 3
- OCc1csc(O)n1: 0

### C6H10N2O3S (±0.9 kJ/mol)

- COC(=O)[C@@]1(SC)N[C@H]1C(N)=O: 11
- COC(=O)[C@@]1(SC)N[C@@H]1C(N)=O: 0